Calculated bond dissociation enthalpies (isolated molecules, 298.15 K, some bonds left out, ±0.5 kcal/mol)

NC(=O)c1cnsc1Cl

bond: radicals formed; bond dissociation enthalpy (kcal/mol)
C-Cl: NC(=O)c1[c]snc1 + [Cl]; 96.2
C-N: [NH2] + O=[C]c1cnsc1Cl; 99.9
C-C: N[C]=O + Clc1[c]cns1; 105.1
C-H: NC(=O)c1[c]nsc1Cl + [H]; 111.2
N-H: [NH]C(=O)c1cnsc1Cl + [H]; 112.9

C#CCN=C(CCl)OC

C-N: C#C[CH2] + COC(=[N])CCl; 68.1
C-O: C#CCN=C([O])CCl + [CH3]; 74.5
C-Cl: C#CCN=C([CH2])OC + [Cl]; 75.2
C-H: C#C[CH]N=C(CCl)OC + [H]; 80.3
C-C: C#CCN=[C]OC + [CH2]Cl; 90.6
C-H: C#CCN=C([CH]Cl)OC + [H]; 91.3
C-O: C#CCN=[C]CCl + C[O]; 97.8
C-H: C#CCN=C(CCl)O[CH2] + [H]; 99.5
C-C: [C]#C + [CH2]N=C(CCl)OC; 111.6
C-H: [C]#CCN=C(CCl)OC + [H]; 133.1

C#Cc1cc(CO)on1

C-O: C#Cc1cc([CH2])on1 + [OH]; 79.2
C-H: C#Cc1cc([CH]O)on1 + [H]; 83.4
O-H: C#Cc1cc(C[O])on1 + [H]; 105.5
C-C: C#Cc1c[c]on1 + [CH2]O; 106.2
C-H: C#Cc1[c]c(CO)on1 + [H]; 122.3
C-H: [C]#Cc1cc(CO)on1 + [H]; 134.1
C-C: [C]#C + OCc1c[c]no1; 141.1

[N-]=[N+]=CC[SiH3]

C-Si: [CH2]C=[N+]=[N-] + [SiH3]; 67.3
C-H: [N-]=[N+]=C[CH][SiH3] + [H]; 78.5
C-C: [CH]=[N+]=[N-] + [CH2][SiH3]; 82.9
Si-H: [N-]=[N+]=CC[SiH2] + [H]; 91.6
C-H: [N-]=[N+]=[C]C[SiH3] + [H]; 92.9

COc1n[nH]nc1C(O)NN

C-N: COc1n[nH]nc1[CH]O + [NH]N; 56.7
C-O: [CH3] + NNC(O)c1n[nH]nc1[O]; 65.2
N-N: COc1n[nH]nc1C([NH])O + [NH2]; 67.2
N-H: COc1n[nH]nc1C(O)[N]N + [H]; 80.7
N-H: COc1n[nH]nc1C(O)N[NH] + [H]; 82.2
C-O: COc1n[nH]nc1[CH]NN + [OH]; 82.5
C-H: COc1n[nH]nc1[C](O)NN + [H]; 84.2
N-H: COC1=N[N]N=C1C(O)NN + [H]; 96.4
C-H: [CH2]Oc1n[nH]nc1C(O)NN + [H]; 98.2
C-C: COc1[c]n[nH]n1 + NN[CH]O; 106.3
O-H: COc1n[nH]nc1C([O])NN + [H]; 108.1
C-O: C[O] + NNC(O)c1[c]n[nH]n1; 108.5

N#CC(CC=O)C(=O)NCC1CC1

C-C: N#C[CH]C(=O)NCC1CC1 + [CH2]C=O; 73.1
C-C: N#C[CH]CC=O + O=[C]NCC1CC1; 79.4
C-C: [CH2]C(C#N)C(=O)NCC1CC1 + [CH]=O; 84.4
C-H: N#C[C](CC=O)C(=O)NCC1CC1 + [H]; 88.2
C-H: N#CC(C[C]=O)C(=O)NCC1CC1 + [H]; 90.5
C-H: N#CC(CC=O)C(=O)N[CH]C1CC1 + [H]; 92.1
C-C: [CH2]NC(=O)C(C#N)CC=O + [CH]1CC1; 92.9
C-H: N#CC([CH]C=O)C(=O)NCC1CC1 + [H]; 94.2
C-N: N#CC(CC=O)C([NH])=O + [CH2]C1CC1; 96.8
C-N: N#CC([C]=O)CC=O + [NH]CC1CC1; 101.7
C-H: N#CC(CC=O)C(=O)NC[C]1CC1 + [H]; 107.2
C-H: N#CC(CC=O)C(=O)NCC1[CH]C1 + [H]; 109.0
N-H: N#CC(CC=O)C(=O)[N]CC1CC1 + [H]; 109.5
C-C: [C]#N + O=CC[CH]C(=O)NCC1CC1; 113.2

O=S(=O)(O)Oc1ccco1

O-S: O=[S](=O)O + [O]c1ccco1; 39.2
O-S: O=[S](=O)Oc1ccco1 + [OH]; 91.6
C-O: [O]S(=O)(=O)O + [c]1ccco1; 106.4
C-H: O=S(=O)(O)Oc1c[c]co1 + [H]; 120.5
C-H: O=S(=O)(O)Oc1cc[c]o1 + [H]; 121.0
C-H: O=S(=O)(O)Oc1[c]cco1 + [H]; 122.2

CP(C)C=CC=CN

C-P: [CH3] + C[P]C=CC=CN; 67.5
N-H: CP(C)C=CC=C[NH] + [H]; 81.3
C-P: C[P]C + [CH]=CC=CN; 86.2
C-H: [CH2]P(C)C=CC=CN + [H]; 97.5
C-H: CP(C)C=[C]C=CN + [H]; 97.8
C-H: CP(C)[C]=CC=CN + [H]; 100.5
C-N: [CH]=CC=CP(C)C + [NH2]; 104.2
C-H: CP(C)C=C[C]=CN + [H]; 105.1
C-H: CP(C)C=CC=[C]N + [H]; 107.9
C-C: [CH]=CP(C)C + [CH]=CN; 117.8